# Heats of reaction, calculated (gas phase, 298.15 K, machine-learned potential, ±3 kJ/mol)

reaction,ΔH (kJ/mol),ΔG (kJ/mol),log10 K
CN(C)c1ccc(N)nn1 + ClCl -> CN(CCl)c1ccc(N)nn1 + Cl,-139.1,-136.7,23.9
CN(C)c1ccc(O)nn1 + O[N+](=O)[O-] -> CN(C)c1nnc(O)cc1[N+](=O)[O-] + O,-89.9,-82.7,14.5
CN(C)c1ccc(S)nn1 + ClCl -> CN(C)c1nnc(S)cc1Cl + Cl,-107.4,-102.0,17.9